# Computed bond strengths (gas phase, 298.15 K, ±0.4 kcal/mol)

## O=C(O)CC(O)C=CO

bond	radicals formed	bond dissociation enthalpy (kcal/mol)
C-C	[CH2]C(=O)O + O[CH]C=CO	71.5
C-H	O=C(O)C[C](O)C=CO + [H]	80.5
C-O	O=C(O)C[CH]C=CO + [OH]	87.0
O-H	[O]C=CC(O)CC(=O)O + [H]	87.4
C-C	O=[C]O + [CH2]C(O)C=CO	96.3
C-H	O=C(O)[CH]C(O)C=CO + [H]	96.8
C-C	O=C(O)C[CH]O + [CH]=CO	101.7
O-H	[O]C(C=CO)CC(=O)O + [H]	108.3
C-O	O=[C]CC(O)C=CO + [OH]	110.7
C-H	O=C(O)CC(O)C=[C]O + [H]	110.7
O-H	[O]C(=O)CC(O)C=CO + [H]	112.0
C-O	[CH]=CC(O)CC(=O)O + [OH]	113.1
C-H	O=C(O)CC(O)[C]=CO + [H]	114.1

## NCC#[N+][O-]

bond	radicals formed	bond dissociation enthalpy (kcal/mol)
C-N	[NH2] + [CH2]C#[N+][O-]	71.7
C-H	N[CH]C#[N+][O-] + [H]	81.0
C-C	[CH2]N + [C]#[N+][O-]	88.4
N-H	[NH]CC#[N+][O-] + [H]	102.7

## BrC1CS1

bond	radicals formed	bond dissociation enthalpy (kcal/mol)
C-Br	[Br] + [CH]1CS1	69.1
C-H	Br[C]1CS1 + [H]	99.1
C-H	BrC1[CH]S1 + [H]	99.3

## CCNCCN

bond	radicals formed	bond dissociation enthalpy (kcal/mol)
C-C	[CH2]NCC + [CH2]N	75.8
C-C	[CH3] + [CH2]NCCN	81.8
C-N	[CH2]C + [NH]CCN	82.1
C-N	CC[NH] + [CH2]CN	83.8
C-N	[CH2]CNCC + [NH2]	86.7
C-H	CCN[CH]CN + [H]	90.6
C-H	C[CH]NCCN + [H]	93.0
C-H	CCNC[CH]N + [H]	93.3
N-H	CC[N]CCN + [H]	93.8
N-H	CCNCC[NH] + [H]	100.7
C-H	[CH2]CNCCN + [H]	101.8

## COC[SiH3]

bond	radicals formed	bond dissociation enthalpy (kcal/mol)
C-O	[CH3] + [O]C[SiH3]	76.4
C-Si	[CH2]OC + [SiH3]	78.5
C-O	C[O] + [CH2][SiH3]	78.7
C-H	CO[CH][SiH3] + [H]	89.9
Si-H	COC[SiH2] + [H]	92.7
C-H	[CH2]OC[SiH3] + [H]	96.5

## CCNC(=O)NC=O

bond	radicals formed	bond dissociation enthalpy (kcal/mol)
C-C	[CH3] + [CH2]NC(=O)NC=O	84.0
C-H	C[CH]NC(=O)NC=O + [H]	93.1
C-H	CCNC(=O)N[C]=O + [H]	95.3
C-N	[CH2]C + [NH]C(=O)NC=O	97.8
C-N	CC[NH] + O=[C]NC=O	100.8
C-N	CCNC([NH])=O + [CH]=O	102.0
C-H	[CH2]CNC(=O)NC=O + [H]	102.6
C-N	CCN[C]=O + [NH]C=O	105.4
N-H	CC[N]C(=O)NC=O + [H]	108.5
N-H	CCNC(=O)[N]C=O + [H]	117.1